Reaction enthalpies from bond strengths, calculated (isolated molecules, 298.15 K, bond dissociation enthalpies in kcal/mol, ±0.5 kcal/mol)

C#CC(N)C(=O)NCN + S → NCNC(=O)C(N)S + C#C; broken C-C in C#CC(N)C(=O)NCN 109.1, S-H in S 90.9; formed C-S in NCNC(=O)C(N)S 62.6, C-H in C#C 133.2; ΔH 200.0 - 195.8 = 4.2 kcal/mol

C#CCC(N)C(=O)NC + [H][H] → C#CCC(N)C(N)=O + C; broken N-C in C#CCC(N)C(=O)NC 96.8, H-H in [H][H] 104.1; formed N-H in C#CCC(N)C(N)=O 114.0, C-H in C 104.7; ΔH 200.9 - 218.7 = -17.8 kcal/mol

C#CCNC(=O)C(N)F + [H][H] → NC(=O)C(N)F + C#CC; broken N-C in C#CCNC(=O)C(N)F 84.1, H-H in [H][H] 104.1; formed N-H in NC(=O)C(N)F 113.6, C-H in C#CC 91.5; ΔH 188.2 - 205.1 = -16.9 kcal/mol

C#CCNC(=O)C(N)O + F → C#CF + CNC(=O)C(N)O; broken C-C in C#CCNC(=O)C(N)O 115.6, F-H in F 136.3; formed C-F in C#CF 129.6, C-H in CNC(=O)C(N)O 93.7; ΔH 251.9 - 223.3 = 28.6 kcal/mol

C=CCNC(=O)C(N)F + S → C=CCNC(=O)C(N)S + F; broken C-F in C=CCNC(=O)C(N)F 104.7, S-H in S 90.9; formed C-S in C=CCNC(=O)C(N)S 63.0, F-H in F 136.3; ΔH 195.6 - 199.3 = -3.7 kcal/mol